Geometry and vibrations of O=C(Nc1cncnc1)Nc1ncon1, C7H6N6O2, computed (gas phase, Å, at the energy minimum):

21
O=C(Nc1cncnc1)Nc1ncon1
O -1.5130 -0.3682 -1.9230
C -0.6311 -0.6320 -1.1356
N -0.2040 0.1629 -0.1184
C -0.7128 1.4283 0.1990
C -1.7318 2.0945 -0.4820
N -2.1398 3.3054 -0.0939
C -1.5374 3.8422 0.9618
N -0.5570 3.2945 1.6822
C -0.1554 2.0917 1.2911
N 0.0374 -1.8570 -1.2462
C 1.0442 -2.3797 -0.4912
N 1.5543 -3.6212 -0.7940
C 2.4559 -3.7509 0.1201
O 2.5610 -2.7257 0.9568
N 1.5994 -1.7926 0.5396
H 0.5468 -0.1827 0.4667
H -2.2156 1.6513 -1.3362
H -1.8753 4.8217 1.2693
H 0.6421 1.6285 1.8629
H -0.2891 -2.4288 -2.0067
H 3.1210 -4.5824 0.2775

Frequencies (harmonic, cm-1): 26, 42, 86, 88, 101, 204, 234, 287, 325, 340, 415, 449, 501, 538, 558, 602, 625, 630, 737, 746, 750, 766, 823, 885, 918, 923, 958, 978, 979, 1002, 1013, 1055, 1074, 1143, 1165, 1200, 1217, 1278, 1307, 1321, 1332, 1377, 1456, 1471, 1494, 1584, 1591, 1628, 1642, 1660, 1789, 3148, 3200, 3248, 3279, 3496, 3641
Zero-point energy: 93.4 kcal/mol
Entropy at 298.15 K (vibrations below 60 cm^-1 counted as 60): 457.0 J/(mol K)
Rotational constants (GHz): 1.605, 0.304, 0.256